# Computed bonds broken and formed (gas phase, 298.15 K, bond dissociation enthalpies in kJ/mol, machine-learned potential, ±2 kJ/mol)

C=CC(CC(C)=O)OC=N + [H][H] (hydrogen) -> C (methane) + C=CC(CC=O)OC=N: ΔH -22.5 kJ/mol
  broken: C-C in C=CC(CC(C)=O)OC=N 352.5, H-H in [H][H] (hydrogen) 435.4
  formed: C-H in C (methane) 438.0, C-H in C=CC(CC=O)OC=N 372.4

C=CN1CC(C=O)CC1=O + OO (hydrogen peroxide) -> C=CO (vinyl alcohol) + O=CC1CC(=O)N(O)C1: ΔH -78.0 kJ/mol
  broken: C-N in C=CN1CC(C=O)CC1=O 463.5, O-O in OO (hydrogen peroxide) 209.5
  formed: C-O in C=CO (vinyl alcohol) 458.8, N-O in O=CC1CC(=O)N(O)C1 292.2

OCCC=Cc1cccc(F)c1 + [H][H] (hydrogen) -> CC=Cc1cccc(F)c1 + CO (methanol): ΔH -26.3 kJ/mol
  broken: C-C in OCCC=Cc1cccc(F)c1 286.7, H-H in [H][H] (hydrogen) 435.4
  formed: C-H in CC=Cc1cccc(F)c1 346.8, C-H in CO (methanol) 401.6

CP(C)N(C(=O)O)C(F)(F)F + N (ammonia) -> NN(C(=O)O)C(F)(F)F + CPC: ΔH 162.6 kJ/mol
  broken: N-P in CP(C)N(C(=O)O)C(F)(F)F 367.0, N-H in N (ammonia) 448.6
  formed: N-N in NN(C(=O)O)C(F)(F)F 317.7, P-H in CPC 335.3

CN(C=CCC(=O)O)Cc1ccc(C#N)cc1 + Br (hydrogen bromide) -> N#Cc1ccc(CBr)cc1 + CNC=CCC(=O)O: ΔH 8.9 kJ/mol
  broken: C-N in CN(C=CCC(=O)O)Cc1ccc(C#N)cc1 226.9, Br-H in Br (hydrogen bromide) 364.7
  formed: C-Br in N#Cc1ccc(CBr)cc1 238.7, N-H in CNC=CCC(=O)O 344.0

O=C(O)CC(=O)Nc1cccc(C(=O)O)c1 + Br (hydrogen bromide) -> O=C(CBr)Nc1cccc(C(=O)O)c1 + O=CO (formic acid): ΔH 51.8 kJ/mol
  broken: C-C in O=C(O)CC(=O)Nc1cccc(C(=O)O)c1 373.1, Br-H in Br (hydrogen bromide) 364.7
  formed: C-Br in O=C(CBr)Nc1cccc(C(=O)O)c1 274.4, C-H in O=CO (formic acid) 411.6